Geometry, calculated (isolated molecules, Å, at the energy minimum):

**C=Cc1cc(Br)nc(/C(CN)=N/O)c1C(=O)SC, C11H12BrN3O2S**

Rotational constants (GHz): 0.411, 0.207, 0.154

30
C11H12BrN3O2S
C -2.560 -1.651 -2.949
C -1.615 -0.806 -2.528
C -0.570 -1.173 -1.559
C -0.125 -2.488 -1.452
C 0.820 -2.784 -0.481
Br 1.381 -4.579 -0.282
N 1.372 -1.904 0.326
C 0.986 -0.624 0.204
C 1.716 0.319 1.083
C 2.137 -0.148 2.454
N 1.051 -0.712 3.246
N 1.918 1.473 0.566
O 2.611 2.331 1.421
C -0.001 -0.218 -0.698
C -0.532 1.184 -0.718
O -0.430 1.936 -1.656
S -1.468 1.559 0.735
C -1.889 3.264 0.351
H -2.629 -2.666 -2.581
H -3.303 -1.333 -3.665
H -1.602 0.212 -2.891
H -0.498 -3.260 -2.107
H 2.905 -0.911 2.336
H 2.574 0.688 2.989
H 0.279 -0.061 3.307
H 0.703 -1.556 2.810
H 2.699 3.120 0.882
H -2.405 3.310 -0.602
H -2.537 3.612 1.150
H -0.987 3.868 0.309

**CCOc1ccc(C/N=N/[C@@]2([Si](C)(C)C)C[C@H](C)C2)nc1NC, C17H30N4OSi**

Rotational constants (GHz): 0.475, 0.117, 0.104

53
C17H30N4OSi
C 3.662 -5.268 -2.563
C 2.363 -5.301 -1.786
O 1.534 -4.182 -2.085
C 1.845 -2.989 -1.504
C 2.835 -2.749 -0.584
C 2.983 -1.448 -0.075
C 2.132 -0.458 -0.510
C 2.210 0.947 0.017
N 1.079 1.181 0.927
N 0.318 2.069 0.508
C -0.873 2.292 1.324
Si -2.286 1.361 0.467
C -3.890 1.800 1.323
C -1.958 -0.467 0.636
C -2.352 1.881 -1.324
C -0.690 2.104 2.854
C -0.443 3.625 2.981
C -1.087 4.360 4.134
C -1.043 3.816 1.569
N 1.151 -0.685 -1.411
C 1.015 -1.904 -1.905
N 0.062 -2.133 -2.851
C -0.939 -1.137 -3.157
H 4.254 -6.153 -2.330
H 3.457 -5.259 -3.631
H 4.251 -4.387 -2.320
H 2.534 -5.354 -0.709
H 1.769 -6.166 -2.071
H 3.495 -3.536 -0.252
H 3.752 -1.230 0.651
H 2.185 1.669 -0.801
H 3.120 1.068 0.604
H -4.720 1.278 0.842
H -3.882 1.504 2.373
H -4.102 2.868 1.274
H -2.748 -1.052 0.159
H -1.007 -0.732 0.174
H -1.915 -0.757 1.687
H -2.530 2.954 -1.410
H -1.405 1.656 -1.814
H -3.151 1.364 -1.859
H -1.621 1.809 3.344
H 0.107 1.426 3.151
H 0.630 3.823 2.952
H -0.951 5.438 4.042
H -2.159 4.158 4.162
H -0.661 4.048 5.088
H -0.509 4.460 0.873
H -2.091 4.118 1.615
H -0.137 -3.098 -3.040
H -0.461 -0.216 -3.480
H -1.567 -0.902 -2.295
H -1.563 -1.515 -3.963

**NCCO/C=C/S, C4H9NOS**

Rotational constants (GHz): 9.279, 0.708, 0.689

16
C4H9NOS
N -0.231 1.961 -1.777
C 0.437 1.953 -0.481
C 0.006 0.742 0.304
O 0.485 -0.401 -0.392
C 0.176 -1.606 0.149
C -0.526 -1.829 1.263
S -0.888 -3.421 1.921
H 0.053 2.768 -2.316
H 0.049 1.143 -2.302
H 1.530 1.957 -0.542
H 0.132 2.841 0.074
H 0.427 0.758 1.313
H -1.085 0.701 0.364
H 0.583 -2.412 -0.446
H -0.938 -1.028 1.858
H -0.209 -4.127 1.010